Electron affinities of radicals, computed (isolated molecules, 298.15 K, from a machine-learned potential, ±0.02 eV)

| radical | anion | electron affinity (eV) |
| --- | --- | --- |
| N#CN1CC[CH]C1=O | N#CN1CC[CH-]C1=O | 2.298 |